Computed vibrations (gas phase, harmonic)

NCN[C@H](C[C@H](O)Cl)Sc1nnncc1F, C7H11ClFN5OS:

Harmonic vibrations (cm^-1): 25, 32, 39, 57, 64, 78, 118, 142, 158, 190, 211, 243, 271, 305, 340, 353, 366, 403, 415, 433, 443, 503, 525, 589, 590, 595, 662, 709, 718, 776, 789, 860, 887, 916, 941, 951, 974, 1014, 1045, 1095, 1100, 1121, 1145, 1165, 1181, 1199, 1218, 1249, 1258, 1293, 1328, 1330, 1355, 1373, 1387, 1396, 1416, 1444, 1489, 1514, 1531, 1555, 1607, 1672, 3014, 3058, 3080, 3105, 3117, 3126, 3213, 3512, 3526, 3600, 3832
Zero-point energy: 528 kJ/mol
Entropy at 298.15 K (vibrations below 60 cm^-1 counted as 60): 554.7 J/(mol K)
Rotational constants (GHz): 0.672, 0.216, 0.207

CCO/C(=C/OC(F)(F)F)n1nnc(N)n1, C6H8F3N5O2:

Harmonic vibrations (cm^-1): 25, 32, 37, 42, 58, 80, 133, 155, 210, 225, 249, 297, 304, 336, 347, 368, 421, 444, 485, 583, 599, 616, 633, 639, 678, 699, 734, 768, 792, 821, 825, 892, 928, 1006, 1067, 1092, 1118, 1142, 1180, 1186, 1212, 1232, 1245, 1261, 1279, 1304, 1314, 1332, 1404, 1429, 1449, 1471, 1493, 1510, 1527, 1593, 1665, 1771, 3041, 3056, 3096, 3138, 3146, 3235, 3586, 3696
Zero-point energy: 441 kJ/mol
Entropy at 298.15 K (vibrations below 60 cm^-1 counted as 60): 528.4 J/(mol K)
Rotational constants (GHz): 0.620, 0.383, 0.262

CCO/C(=C\OC(F)(F)F)n1nnc(N)n1, C6H8F3N5O2:

Harmonic vibrations (cm^-1): 10, 23, 35, 48, 59, 90, 106, 181, 212, 224, 256, 274, 297, 319, 331, 372, 424, 447, 472, 545, 582, 622, 636, 649, 674, 682, 756, 779, 809, 823, 832, 886, 956, 1015, 1058, 1093, 1117, 1140, 1150, 1183, 1195, 1214, 1246, 1269, 1278, 1311, 1325, 1379, 1401, 1422, 1452, 1479, 1492, 1511, 1526, 1591, 1666, 1771, 3045, 3055, 3102, 3137, 3147, 3258, 3590, 3701
Zero-point energy: 441 kJ/mol
Entropy at 298.15 K (vibrations below 60 cm^-1 counted as 60): 530.6 J/(mol K)
Rotational constants (GHz): 0.709, 0.301, 0.223

CN(C)CC(=O)/C=C/CBr, C7H12BrNO:

Harmonic vibrations (cm^-1): 21, 37, 79, 85, 117, 148, 217, 253, 258, 288, 357, 380, 383, 404, 481, 596, 615, 682, 826, 875, 892, 937, 992, 1010, 1072, 1075, 1083, 1123, 1141, 1177, 1205, 1215, 1236, 1298, 1313, 1314, 1344, 1382, 1447, 1466, 1484, 1486, 1492, 1505, 1507, 1519, 1681, 1754, 2951, 2956, 2973, 3050, 3078, 3080, 3103, 3124, 3127, 3167, 3181, 3190
Zero-point energy: 480 kJ/mol
Entropy at 298.15 K (vibrations below 60 cm^-1 counted as 60): 463.3 J/(mol K)
Rotational constants (GHz): 1.759, 0.315, 0.291

CN(C)CC(=O)/C=C\CBr, C7H12BrNO:

Harmonic vibrations (cm^-1): 13, 38, 52, 95, 142, 187, 209, 257, 258, 309, 371, 382, 398, 432, 482, 591, 630, 732, 774, 841, 892, 910, 993, 1008, 1049, 1071, 1076, 1123, 1148, 1175, 1205, 1216, 1229, 1270, 1300, 1315, 1378, 1442, 1447, 1466, 1484, 1492, 1493, 1504, 1507, 1518, 1672, 1744, 2950, 2955, 2970, 3050, 3078, 3080, 3113, 3124, 3127, 3162, 3197, 3214
Zero-point energy: 481 kJ/mol
Entropy at 298.15 K (vibrations below 60 cm^-1 counted as 60): 458.7 J/(mol K)
Rotational constants (GHz): 1.847, 0.360, 0.330

C1C[C@H]2CC[C@H]3OCN[C@@H]3[C@H]2C1, C10H17NO:

Harmonic vibrations (cm^-1): 63, 112, 142, 180, 235, 242, 322, 365, 402, 405, 495, 505, 580, 611, 674, 714, 799, 818, 869, 875, 892, 930, 937, 942, 955, 973, 1025, 1029, 1036, 1048, 1067, 1085, 1123, 1128, 1154, 1162, 1185, 1189, 1203, 1213, 1240, 1248, 1254, 1285, 1307, 1315, 1321, 1337, 1345, 1348, 1354, 1360, 1380, 1385, 1399, 1414, 1427, 1470, 1493, 1494, 1497, 1510, 1514, 1540, 2955, 3000, 3017, 3028, 3030, 3032, 3040, 3044, 3049, 3056, 3077, 3097, 3102, 3106, 3108, 3112, 3487
Zero-point energy: 695 kJ/mol
Entropy at 298.15 K (vibrations below 60 cm^-1 counted as 60): 409.9 J/(mol K)
Rotational constants (GHz): 1.818, 0.731, 0.557